Calculated positions (Å), displacements from the relaxed shape (Å), forces (kcal/mol/Å, ±0.2) and work on the way back, half of force times distance (kcal/mol), distorted molecules. Atoms in the order of the SMILES, hydrogens last

**C=C(C)C(=O)C(=O)C1CCC1**

{"atoms": ["C", "C", "C", "C", "O", "C", "O", "C", "C", "C", "C", "H", "H", "H", "H", "H", "H", "H", "H", "H", "H", "H", "H"],
 "positions": [[-1.711, -1.606, -1.431], [-2.12, -0.439, -0.913], [-3.557, -0.108, -0.656], [-1.145, 0.596, -0.5], [-1.496, 1.602, 0.09], [0.353, 0.45, -0.805], [0.733, 0.067, -1.889], [1.262, 0.839, 0.315], [2.655, 0.46, 0.186], [2.826, 0.095, 1.585], [1.304, -0.152, 1.517], [-0.669, -1.813, -1.618], [-2.43, -2.37, -1.687], [-3.72, 0.102, 0.4], [-3.845, 0.79, -1.201], [-4.198, -0.931, -0.962], [0.998, 1.837, 0.662], [2.966, -0.145, -0.598], [3.372, 1.509, -0.103], [3.463, -0.764, 1.781], [3.064, 0.885, 2.296], [1.078, -1.17, 1.196], [0.7, 0.094, 2.387]],
 "displacements": [[0.0, 0.0, 0.0], [0.0, 0.0, 0.0], [0.0, 0.0, 0.0], [0.0, 0.0, 0.0], [0.0, 0.0, 0.0], [0.0, 0.0, 0.0], [0.0, 0.0, 0.0], [0.0, 0.0, 0.0], [-0.12, -0.174, 0.048], [0.0, 0.0, 0.0], [0.0, 0.0, 0.0], [0.0, 0.0, 0.0], [0.0, 0.0, 0.0], [0.0, 0.0, 0.0], [0.0, 0.0, 0.0], [0.0, 0.0, 0.0], [0.0, 0.0, 0.0], [0.0, 0.0, 0.0], [0.0, 0.0, 0.0], [0.0, 0.0, 0.0], [0.0, 0.0, 0.0], [0.0, 0.0, 0.0], [0.0, 0.0, 0.0]],
 "forces": [[0.7, 1.2, 0.5], [0.2, -0.9, 0.0], [-0.1, 0.3, 0.2], [-0.2, 0.7, -1.3], [0.6, 0.1, 0.4], [-7.0, 0.0, 0.6], [1.3, -0.1, 1.4], [-50.9, -20.0, 3.3], [122.9, 164.3, -53.6], [-8.4, -38.8, 37.2], [-24.5, -6.9, 28.1], [-0.3, 0.0, 0.0], [-0.5, -0.5, -0.3], [0.1, -0.1, -0.1], [0.0, 0.0, -0.1], [0.0, 0.0, 0.0], [8.0, 0.7, -1.6], [-0.4, -39.8, -24.4], [-38.7, -62.0, 12.6], [-1.5, -1.1, 4.2], [0.9, 3.7, -8.6], [0.3, 0.5, -0.3], [-2.4, -1.3, 1.8]],
 "work": [[0.0], [0.0], [0.0], [0.0], [0.0], [0.0], [0.0], [0.0], [23.0], [0.0], [0.0], [0.0], [0.0], [0.0], [0.0], [0.0], [0.0], [0.0], [0.0], [0.0], [0.0], [0.0], [0.0]]}

Sum of the work: 23.0 kcal/mol. Energy above the relaxed shape: 26.2 kcal/mol

**CC(=O)[C@@H](B(O)O)c1ccccc1**

{"atoms": ["C", "C", "O", "C", "B", "O", "O", "C", "C", "C", "C", "C", "C", "H", "H", "H", "H", "H", "H", "H", "H", "H", "H", "H"],
 "positions": [[2.193, -1.189, -1.461], [1.943, -0.355, -0.214], [2.665, 0.555, 0.153], [0.667, -0.756, 0.577], [0.779, -0.381, 2.157], [1.581, 0.543, 2.614], [-0.137, -1.016, 2.952], [-0.506, -0.027, -0.077], [-1.59, -0.767, -0.505], [-2.66, -0.101, -1.112], [-2.656, 1.299, -1.203], [-1.543, 1.982, -0.708], [-0.491, 1.391, -0.168], [1.335, -1.211, -2.04], [3.076, -0.733, -1.973], [2.439, -2.237, -1.184], [0.5, -1.817, 0.505], [2.202, 0.843, 1.93], [-0.063, -0.692, 3.9], [-1.627, -1.785, -0.441], [-3.502, -0.616, -1.45], [-3.5, 1.839, -1.662], [-1.539, 3.092, -0.821], [0.365, 1.921, 0.222]],
 "displacements": [[-0.014, -0.02, -0.023], [0.005, 0.022, -0.022], [-0.002, 0.015, 0.007], [-0.027, -0.013, -0.015], [0.022, -0.008, 0.016], [-0.019, -0.019, -0.024], [-0.028, 0.009, -0.011], [-0.023, -0.011, -0.031], [-0.007, -0.038, 0.013], [0.003, -0.033, -0.019], [-0.003, -0.019, 0.003], [0.016, -0.055, 0.029], [-0.009, 0.015, -0.008], [0.029, -0.005, 0.01], [0.048, -0.002, 0.023], [-0.014, -0.042, -0.022], [-0.009, -0.004, 0.027], [0.024, -0.039, 0.003], [-0.026, 0.022, 0.032], [-0.031, 0.022, -0.012], [0.007, 0.02, 0.003], [-0.01, 0.006, -0.008], [0.004, -0.023, -0.002], [-0.002, -0.022, 0.021]],
 "forces": [[67.6, 12.4, 30.9], [-19.5, -24.3, 10.8], [-0.7, -4.6, -8.4], [21.8, 25.4, 8.6], [-44.7, -30.1, -34.5], [34.7, 30.8, 20.8], [9.7, 15.6, 43.8], [18.7, -1.2, 20.0], [-10.2, 65.2, -20.3], [17.2, 38.7, 14.1], [-4.5, -19.2, -3.5], [-54.3, 79.8, -37.5], [42.2, -63.3, 25.5], [-37.2, 1.2, -29.8], [-20.1, -12.4, 2.5], [-3.3, 15.5, 0.3], [-0.7, -10.6, -6.6], [-3.8, -0.1, -0.3], [-3.7, -14.8, -42.3], [3.5, -56.6, 7.6], [-25.5, -21.1, -11.8], [14.0, -8.1, 7.7], [-0.9, -21.9, 4.8], [-0.2, 3.8, -1.9]],
 "work": [[1.0], [0.4], [0.1], [0.5], [0.6], [0.9], [0.3], [0.5], [1.3], [0.7], [-0.2], [3.2], [0.8], [0.7], [0.4], [0.3], [0.1], [0.0], [0.8], [0.7], [0.3], [0.1], [-0.2], [0.1]]}

Sum of the work: 13.5 kcal/mol. Energy above the relaxed shape: 13.2 kcal/mol